Relaxed molecules, calculated positions (Å). Atoms in the order of the SMILES, hydrogens last

14
C3H6BBrO3
O -1.488 0.546 1.138
C -0.711 0.712 0.218
C -1.179 1.417 -1.033
Br -1.043 0.187 -2.531
C 0.706 0.226 0.280
B 0.788 -1.329 0.654
O 1.774 -2.134 0.175
O -0.103 -1.884 1.500
H -0.546 2.265 -1.275
H -2.218 1.706 -0.937
H 1.177 0.755 1.115
H 1.253 0.474 -0.629
H 2.357 -1.695 -0.444
H -0.770 -1.243 1.773

Bonds of each atom but hydrogen, with their lengths:
O1: C2 1.216
C2: O1 1.216, C3 1.510, C5 1.499
C3: C2 1.510, Br4 1.943, H9 1.086, H10 1.083
Br4: C3 1.943
C5: C2 1.499, B6 1.601, H11 1.095, H12 1.089
B6: C5 1.601, O7 1.360, O8 1.348
O7: B6 1.360, H13 0.957
O8: B6 1.348, H14 0.965

Double bond: O1=C2

SMILES: O=C(CBr)CB(O)O

25
C10H12FNS
C -0.886 1.607 -1.351
N -0.860 0.244 -1.853
C -1.023 -0.714 -1.037
C -1.242 -0.619 0.460
C -0.043 -0.060 1.191
C 1.245 -0.496 0.883
C 2.350 0.000 1.563
C 2.147 0.939 2.558
F 3.211 1.425 3.219
C 0.887 1.397 2.892
C -0.207 0.889 2.197
S -0.985 -2.379 -1.604
C -0.709 -2.122 -3.358
H -1.561 1.754 -0.504
H -1.193 2.267 -2.159
H 0.116 1.902 -1.034
H -2.113 0.011 0.650
H -1.481 -1.613 0.845
H 1.388 -1.228 0.098
H 3.352 -0.329 1.332
H 0.773 2.133 3.674
H -1.199 1.243 2.442
H -0.697 -3.109 -3.813
H -1.511 -1.520 -3.773
H 0.239 -1.618 -3.518

Bonds of each atom but hydrogen, with their lengths:
C1: N2 1.453, H14 1.093, H15 1.088, H16 1.092
N2: C1 1.453, C3 1.269
C3: N2 1.269, C4 1.516, S12 1.759
C4: C3 1.516, C5 1.511, H17 1.092, H18 1.092
C5: C4 1.511, C6 1.394, C11 1.393
C6: C5 1.394, C7 1.389, H19 1.083
C7: C6 1.389, C8 1.383, H20 1.080
C8: C7 1.383, F9 1.344, C10 1.382
F9: C8 1.344
C10: C8 1.382, C11 1.392, H21 1.080
C11: C5 1.393, C10 1.392, H22 1.081
S12: C3 1.759, C13 1.794
C13: S12 1.794, H23 1.087, H24 1.085, H25 1.086

Double bond: N2=C3
Aromatic bonds: C5:C6, C5:C11, C6:C7, C7:C8, C8:C10, C10:C11

N2=C3 E: C1 and S12 on opposite sides

SMILES: C/N=C(\Cc1ccc(F)cc1)SC

18
C6H9NO2
C -1.847 1.066 1.212
C -1.040 0.624 2.172
C 0.211 -0.176 1.937
N 0.453 -0.512 0.558
C 1.128 0.302 -0.271
C 1.199 0.185 -1.626
C 0.466 -0.841 -2.316
O -0.260 -1.677 -1.796
O 0.635 -0.814 -3.658
H -1.646 0.867 0.168
H -2.732 1.637 1.451
H -1.270 0.835 3.211
H 0.169 -1.098 2.519
H 1.075 0.381 2.311
H -0.111 -1.218 0.101
H 1.667 1.105 0.219
H 1.806 0.871 -2.193
H 0.099 -1.539 -4.001

Bonds of each atom but hydrogen, with their lengths:
C1: C2 1.330, H10 1.082, H11 1.080
C2: C1 1.330, C3 1.503, H12 1.085
C3: C2 1.503, N4 1.440, H13 1.091, H14 1.094
N4: C3 1.440, C5 1.344, H15 1.013
C5: N4 1.344, C6 1.362, H16 1.084
C6: C5 1.362, C7 1.437, H17 1.077
C7: C6 1.437, O8 1.223, O9 1.353
O8: C7 1.223
O9: C7 1.353, H18 0.965

Double bonds: C1=C2, C5=C6, C7=O8

C5=C6 Z: N4 and C7 on the same side

SMILES: C=CCN/C=C\C(=O)O

24
C9H11BrN2O
N -1.973 -2.138 -0.648
C -2.385 -1.268 0.290
O -3.319 -0.500 0.138
C -1.643 -1.207 1.621
Br -0.349 -2.650 1.893
C -0.975 0.160 1.798
C 0.035 0.496 0.737
C -0.365 1.065 -0.473
C 0.555 1.350 -1.472
C 1.912 1.077 -1.285
N 2.833 1.308 -2.311
C 2.319 0.514 -0.075
C 1.392 0.231 0.917
H -1.158 -2.706 -0.509
H -2.425 -2.108 -1.543
H -2.384 -1.362 2.400
H -0.517 0.190 2.786
H -1.788 0.888 1.783
H -1.412 1.287 -0.636
H 0.222 1.791 -2.403
H 3.775 1.454 -1.990
H 2.555 2.029 -2.955
H 3.367 0.298 0.088
H 1.730 -0.202 1.849

Bonds of each atom but hydrogen, with their lengths:
N1: C2 1.344, H14 1.003, H15 1.003
C2: N1 1.344, O3 1.219, C4 1.525
O3: C2 1.219
C4: C2 1.525, Br5 1.957, C6 1.532, H16 1.086
Br5: C4 1.957
C6: C4 1.532, C7 1.503, H17 1.089, H18 1.091
C7: C6 1.503, C8 1.396, C13 1.394
C8: C7 1.396, C9 1.388, H19 1.083
C9: C8 1.388, C10 1.397, H20 1.083
C10: C9 1.397, N11 1.398, C12 1.395
N11: C10 1.398, H21 1.006, H22 1.006
C12: C10 1.395, C13 1.387, H23 1.082
C13: C7 1.394, C12 1.387, H24 1.082

Double bond: C2=O3
Aromatic bonds: C7:C8, C7:C13, C8:C9, C9:C10, C10:C12, C12:C13

C4 [C@@H]: H16, Br5, C6 clockwise seen from C2

SMILES: NC(=O)[C@@H](Br)Cc1ccc(N)cc1

28
C8H15NO3S
C 2.929 1.112 -1.195
O 2.163 1.248 0.000
C 1.408 0.173 0.330
C 0.575 0.480 1.536
S -0.887 1.481 1.062
C -0.098 3.092 1.017
O -1.201 1.138 -0.351
N 1.447 -0.877 -0.371
C 0.650 -2.048 -0.044
C -0.691 -2.046 -0.773
C -1.875 -1.623 0.074
C -3.149 -1.350 -0.675
O -1.811 -1.545 1.284
H 3.450 2.057 -1.311
H 3.635 0.290 -1.104
H 2.275 0.921 -2.042
H 0.160 -0.423 1.973
H 1.138 1.045 2.277
H -0.865 3.789 0.688
H 0.735 3.068 0.319
H 0.235 3.350 2.021
H 1.229 -2.911 -0.364
H 0.466 -2.157 1.028
H -0.932 -3.051 -1.130
H -0.645 -1.405 -1.655
H -3.980 -1.278 0.019
H -3.024 -0.402 -1.198
H -3.336 -2.127 -1.416

Bonds of each atom but hydrogen, with their lengths:
C1: O2 1.426, H14 1.085, H15 1.087, H16 1.087
O2: C1 1.426, C3 1.354
C3: O2 1.354, C4 1.498, N8 1.263
C4: C3 1.498, S5 1.834, H17 1.086, H18 1.089
S5: C4 1.834, C6 1.794, O7 1.488
C6: S5 1.794, H19 1.087, H20 1.087, H21 1.089
O7: S5 1.488
N8: C3 1.263, C9 1.454
C9: N8 1.454, C10 1.526, H22 1.087, H23 1.093
C10: C9 1.526, C11 1.516, H24 1.093, H25 1.091
C11: C10 1.516, C12 1.503, O13 1.214
C12: C11 1.503, H26 1.085, H27 1.090, H28 1.090
O13: C11 1.214

Double bonds: C3=N8, S5=O7, C11=O13

C3=N8 E: O2 and C9 on opposite sides

SMILES: CO/C(C[S@@](C)=O)=N/CCC(C)=O

29
C11H13NO4
O 2.635 4.305 -2.034
N 2.958 3.549 -1.130
O 4.105 3.380 -0.741
C 1.894 2.788 -0.465
C 2.230 1.945 0.582
C 1.216 1.227 1.200
C -0.109 1.347 0.782
C -1.186 0.518 1.434
C -1.447 -0.743 0.664
O -2.024 -0.486 -0.538
C -1.149 -1.966 1.122
C -1.467 -3.255 0.414
C -0.589 -3.560 -0.785
O -0.958 -2.651 -1.827
C -0.410 2.208 -0.273
C 0.588 2.936 -0.905
H 3.259 1.863 0.893
H 1.459 0.559 2.017
H -2.114 1.092 1.475
H -0.898 0.264 2.452
H -1.823 -1.222 -1.138
H -0.668 -2.021 2.090
H -2.505 -3.252 0.068
H -1.374 -4.081 1.119
H -0.752 -4.585 -1.123
H 0.464 -3.432 -0.527
H -0.270 -2.629 -2.494
H -1.434 2.298 -0.609
H 0.372 3.606 -1.723

Bonds of each atom but hydrogen, with their lengths:
O1: N2 1.222
N2: O1 1.222, O3 1.223, C4 1.467
O3: N2 1.223
C4: N2 1.467, C5 1.386, C16 1.386
C5: C4 1.386, C6 1.388, H17 1.078
C6: C5 1.388, C7 1.395, H18 1.083
C7: C6 1.395, C8 1.507, C15 1.395
C8: C7 1.507, C9 1.500, H19 1.092, H20 1.088
C9: C8 1.500, O10 1.358, C11 1.340
O10: C9 1.358, H21 0.971
C11: C9 1.340, C12 1.505, H22 1.082
C12: C11 1.505, C13 1.517, H23 1.094, H24 1.090
C13: C12 1.517, O14 1.431, H25 1.092, H26 1.092
O14: C13 1.431, H27 0.958
C15: C7 1.395, C16 1.388, H28 1.081
C16: C4 1.386, C15 1.388, H29 1.079

Double bonds: O1=N2, C9=C11
Aromatic bonds: C4:C5, C4:C16, C5:C6, C6:C7, C7:C15, C15:C16

C9=C11 Z: O10 and C12 on the same side

SMILES: O=[N+]([O-])c1ccc(C/C(O)=C/CCO)cc1

14
C2H7NO3Si
O 0.325 -0.866 3.009
N -0.486 -0.861 2.100
O -1.599 -0.353 2.135
C -0.062 -1.484 0.784
O 0.576 -0.547 0.004
C -0.295 0.422 -0.600
Si 0.747 1.508 -1.733
H 0.646 -2.263 1.037
H -0.982 -1.860 0.334
H -1.082 -0.091 -1.162
H -0.787 1.025 0.168
H 1.764 2.221 -0.943
H -0.163 2.475 -2.375
H 1.398 0.673 -2.758

Bonds of each atom but hydrogen, with their lengths:
O1: N2 1.218
N2: O1 1.218, O3 1.224, C4 1.516
O3: N2 1.224
C4: N2 1.516, O5 1.376, H8 1.083, H9 1.091
O5: C4 1.376, C6 1.436
C6: O5 1.436, Si7 1.884, H10 1.095, H11 1.093
Si7: C6 1.884, H12 1.472, H13 1.475, H14 1.474

Double bond: O1=N2

SMILES: O=[N+]([O-])COC[SiH3]

23
C8H12O2S
C 4.467 -0.365 0.242
O 3.244 -0.585 -0.466
C 2.192 0.101 0.021
O 2.266 0.834 0.976
C 0.978 -0.177 -0.767
C -0.179 0.417 -0.453
C -1.432 0.199 -1.178
C -2.383 1.356 -1.383
C -2.772 0.252 -0.454
S -2.878 0.623 1.273
C -2.288 -0.941 1.944
H 4.360 -0.660 1.282
H 4.745 0.684 0.198
H 5.207 -0.980 -0.257
H 1.068 -0.867 -1.595
H -0.195 1.099 0.390
H -1.385 -0.524 -1.980
H -2.891 1.430 -2.332
H -2.101 2.296 -0.932
H -3.511 -0.450 -0.817
H -1.266 -1.130 1.623
H -2.314 -0.854 3.028
H -2.934 -1.759 1.637

Bonds of each atom but hydrogen, with their lengths:
C1: O2 1.430, H12 1.086, H13 1.086, H14 1.084
O2: C1 1.430, C3 1.347
C3: O2 1.347, O4 1.206, C5 1.474
O4: C3 1.206
C5: C3 1.474, C6 1.338, H15 1.082
C6: C5 1.338, C7 1.464, H16 1.084
C7: C6 1.464, C8 1.512, C9 1.524, H17 1.081
C8: C7 1.512, C9 1.494, H18 1.079, H19 1.080
C9: C7 1.524, C8 1.494, S10 1.770, H20 1.082
S10: C9 1.770, C11 1.801
C11: S10 1.801, H21 1.088, H22 1.088, H23 1.087

Double bonds: C3=O4, C5=C6

C5=C6 E: C3 and C7 on opposite sides

SMILES: COC(=O)/C=C/[C@@H]1C[C@@H]1SC